Calculated dissociation curves (gas phase, molecules kept rigid in the shapes that they have in contact, zero with the same shapes far apart, ±0.1 kcal/mol)

NCCCBr and O=c1cc[nH]c(=O)[nH]1, Br···C

| distance (Å) | interaction energy (kcal/mol) |
| --- | --- |
| 3.37 | -9.0 |
| 3.57 | -12.5 |
| 3.77 | -13.4 |
| 3.97 | -12.9 |
| 4.17 | -11.6 |
| 4.47 | -9.3 |
| 4.77 | -7.2 |
| 5.27 | -4.6 |
| 5.77 | -2.9 |
| 6.77 | -1.3 |
| 7.77 | -0.7 |
| 9.77 | -0.3 |

[SH-] and CC(C)C, S···H

| distance (Å) | interaction energy (kcal/mol) |
| --- | --- |
| 2.46 | -5.2 |
| 2.66 | -6.3 |
| 2.86 | -6.5 |
| 3.06 | -6.4 |
| 3.26 | -5.9 |
| 3.56 | -5.0 |
| 3.86 | -4.2 |
| 4.36 | -2.9 |
| 4.86 | -2.0 |
| 5.86 | -1.0 |
| 6.86 | -0.5 |
| 8.86 | -0.2 |